Geometry and vibrations of C/C=C(/O)Cc1ccc(Cl)cc1, C10H11ClO (computed, isolated molecules, Å, at the energy minimum)

23
C10H11ClO
C -3.202 -0.041 0.046
C -2.330 0.824 0.899
C -1.129 1.311 0.575
O -0.381 2.081 1.429
C -0.381 1.105 -0.707
C 0.766 0.139 -0.534
C 2.029 0.586 -0.154
C 3.078 -0.307 0.034
C 2.854 -1.662 -0.162
Cl 4.156 -2.783 0.063
C 1.605 -2.135 -0.538
C 0.568 -1.228 -0.720
H -4.190 0.403 -0.078
H -2.784 -0.201 -0.945
H -3.347 -1.021 0.503
H -2.714 1.069 1.886
H -0.839 2.145 2.271
H -1.056 0.743 -1.477
H 0.002 2.074 -1.029
H 2.194 1.643 0.005
H 4.057 0.040 0.327
H 1.451 -3.193 -0.687
H -0.409 -1.593 -1.009

Frequencies (harmonic, cm-1): 10, 35, 61, 126, 153, 199, 240, 287, 322, 364, 378, 404, 414, 446, 498, 526, 577, 643, 687, 736, 807, 812, 839, 839, 874, 935, 962, 980, 1006, 1037, 1062, 1112, 1119, 1123, 1164, 1197, 1227, 1231, 1280, 1313, 1328, 1341, 1416, 1439, 1446, 1484, 1492, 1511, 1531, 1623, 1647, 1746, 3034, 3063, 3089, 3120, 3129, 3140, 3176, 3190, 3211, 3212, 3828
Zero-point energy: 485.8 kJ/mol
Entropy at 298.15 K (vibrations below 60 cm^-1 counted as 60): 453.7 J/(mol K)
Rotational constants (GHz): 1.904, 0.368, 0.333